Calculated bond dissociation enthalpies (gas phase, 298.15 K, ±0.4 kcal/mol)

CC(C)CCCC1CC1:

bond: radicals formed | bond dissociation enthalpy (kcal/mol)
- C-C: [CH2]CC(C)C + [CH2]C1CC1 | 86.0
- C-C: isopropyl radical, C[CH]C + [CH2]CCC1CC1 | 87.1
- C-C: methyl radical, [CH3] + C[CH]CCCC1CC1 | 87.9
- C-C: [CH2]C(C)C + [CH2]CC1CC1 | 88.7
- C-H: CC(C)CC[CH]C1CC1 + hydrogen atom, [H] | 96.9
- C-H: C[C](C)CCCC1CC1 + hydrogen atom, [H] | 96.9
- C-C: [CH2]CCC(C)C + [CH]1CC1 | 98.2
- C-H: CC(C)C[CH]CC1CC1 + hydrogen atom, [H] | 98.5
- C-H: CC(C)[CH]CCC1CC1 + hydrogen atom, [H] | 99.0
- C-H: [CH2]C(C)CCCC1CC1 + hydrogen atom, [H] | 101.8
- C-H: CC(C)CCC[C]1CC1 + hydrogen atom, [H] | 106.1
- C-H: CC(C)CCCC1[CH]C1 + hydrogen atom, [H] | 108.7

CC(C)CCCCN:

- C-C: [CH2]CCC(C)C + [CH2]N | 81.8
- C-N: [CH2]CCCC(C)C + amino radical, [NH2] | 85.3
- C-C: isopropyl radical, C[CH]C + [CH2]CCCN | 87.2
- C-C: methyl radical, [CH3] + C[CH]CCCCN | 88.1
- C-C: [CH2]C(C)C + [CH2]CCN | 88.5
- C-C: [CH2]CC(C)C + [CH2]CN | 88.9
- C-H: CC(C)CCC[CH]N + hydrogen atom, [H] | 92.0
- C-H: C[C](C)CCCCN + hydrogen atom, [H] | 96.9
- C-H: CC(C)C[CH]CCN + hydrogen atom, [H] | 98.5
- C-H: CC(C)[CH]CCCN + hydrogen atom, [H] | 99.0
- N-H: CC(C)CCCC[NH] + hydrogen atom, [H] | 99.2
- C-H: CC(C)CC[CH]CN + hydrogen atom, [H] | 99.3
- C-H: [CH2]C(C)CCCCN + hydrogen atom, [H] | 101.7

CC(C)CCCS:

- C-S: [CH2]CCC(C)C + sulfanyl radical, [SH] | 74.8
- C-C: [CH2]CC(C)C + [CH2]S | 83.1
- S-H: CC(C)CCC[S] + hydrogen atom, [H] | 86.8
- C-C: isopropyl radical, C[CH]C + [CH2]CCS | 87.1
- C-C: methyl radical, [CH3] + C[CH]CCCS | 87.9
- C-C: [CH2]C(C)C + [CH2]CS | 88.0
- C-H: CC(C)CC[CH]S + hydrogen atom, [H] | 93.9
- C-H: C[C](C)CCCS + hydrogen atom, [H] | 96.6
- C-H: CC(C)C[CH]CS + hydrogen atom, [H] | 97.7
- C-H: CC(C)[CH]CCS + hydrogen atom, [H] | 99.0
- C-H: [CH2]C(C)CCCS + hydrogen atom, [H] | 101.8

CC(C)CCCS(C)(=O)=O:

- C-S: CC(C)CCC[S](=O)=O + methyl radical, [CH3] | 71.3
- C-S: [CH2]CCC(C)C + C[S](=O)=O | 72.5
- C-C: isopropyl radical, C[CH]C + [CH2]CCS(C)(=O)=O | 87.8
- C-C: methyl radical, [CH3] + C[CH]CCCS(C)(=O)=O | 87.9
- C-C: [CH2]C(C)C + [CH2]CS(C)(=O)=O | 88.4
- C-C: [CH2]CC(C)C + [CH2]S(C)(=O)=O | 92.7
- C-H: C[C](C)CCCS(C)(=O)=O + hydrogen atom, [H] | 96.5
- C-H: CC(C)C[CH]CS(C)(=O)=O + hydrogen atom, [H] | 96.9
- C-H: CC(C)[CH]CCS(C)(=O)=O + hydrogen atom, [H] | 99.6
- C-H: CC(C)CC[CH]S(C)(=O)=O + hydrogen atom, [H] | 100.8
- C-H: [CH2]C(C)CCCS(C)(=O)=O + hydrogen atom, [H] | 101.8
- C-H: [CH2]S(=O)(=O)CCCC(C)C + hydrogen atom, [H] | 104.4

CC(C)CCC[N+](=O)[O-]:

- C-N: [CH2]CCC(C)C + O=[N+][O-] | 62.6
- C-C: methyl radical, [CH3] + C[CH]CCC[N+](=O)[O-] | 87.9
- C-C: isopropyl radical, C[CH]C + [CH2]CC[N+](=O)[O-] | 88.0
- C-C: [CH2]C(C)C + [CH2]C[N+](=O)[O-] | 90.8
- C-C: [CH2]CC(C)C + [CH2][N+](=O)[O-] | 91.0
- C-H: CC(C)CC[CH][N+](=O)[O-] + hydrogen atom, [H] | 96.4
- C-H: C[C](C)CCC[N+](=O)[O-] + hydrogen atom, [H] | 96.9
- C-H: CC(C)C[CH]C[N+](=O)[O-] + hydrogen atom, [H] | 99.0
- C-H: CC(C)[CH]CC[N+](=O)[O-] + hydrogen atom, [H] | 99.6
- C-H: [CH2]C(C)CCC[N+](=O)[O-] + hydrogen atom, [H] | 101.9

CCCBr:

- C-Br: [CH2]CC + bromine atom, [Br] | 71.4
- C-C: methyl radical, [CH3] + [CH2]CBr | 87.8
- C-C: ethyl radical, [CH2]C + [CH2]Br | 89.5
- C-H: C[CH]CBr + hydrogen atom, [H] | 95.6
- C-H: CC[CH]Br + hydrogen atom, [H] | 98.9
- C-H: [CH2]CCBr + hydrogen atom, [H] | 101.8

CCCC(=O)OC:

- C-C: ethyl radical, [CH2]C + [CH2]C(=O)OC | 85.6
- C-O: CCCC([O])=O + methyl radical, [CH3] | 87.4
- C-C: methyl radical, [CH3] + [CH2]CC(=O)OC | 89.8
- C-C: [CH2]CC + CO[C]=O | 93.9
- C-H: CC[CH]C(=O)OC + hydrogen atom, [H] | 94.2
- C-H: C[CH]CC(=O)OC + hydrogen atom, [H] | 99.2
- C-H: [CH2]OC(=O)CCC + hydrogen atom, [H] | 99.3
- C-O: CCC[C]=O + methoxy radical, C[O] | 100.2
- C-H: [CH2]CCC(=O)OC + hydrogen atom, [H] | 101.8

pentane, CCCCC:

- C-C: ethyl radical, [CH2]C + [CH2]CC | 88.4
- C-C: methyl radical, [CH3] + [CH2]CCC | 89.3
- C-H: C[CH]CCC + hydrogen atom, [H] | 98.7
- C-H: CC[CH]CC + hydrogen atom, [H] | 98.9
- C-H: [CH2]CCCC + hydrogen atom, [H] | 101.3